Conformers, computed (isolated molecules, atoms numbered as in the SMILES, hydrogens last, machine-learned potential, ±0.4 kJ/mol)

C=Cc1cccc(NC(=O)CS)c1:

conformer	shape	relative energy (kJ/mol)
1	C1-C2-C3-C4 177°; C6-C7-N8-C9 -178°; C7-N8-C9-O10 -1°; N8-C9-C11-S12 18°; C9-C11-S12-H23 70°	0.0
2	C1-C2-C3-C4 -2°; C6-C7-N8-C9 180°; C7-N8-C9-O10 1°; N8-C9-C11-S12 -17°; C9-C11-S12-H23 -71°	1.1
3	C1-C2-C3-C4 171°; C6-C7-N8-C9 0°; C7-N8-C9-O10 1°; N8-C9-C11-S12 -19°; C9-C11-S12-H23 -70°	1.4
4	C1-C2-C3-C4 -176°; C6-C7-N8-C9 177°; C7-N8-C9-O10 4°; N8-C9-C11-S12 94°; C9-C11-S12-H23 56°	8.1

C=Cc1cccc(NC(=O)CSC)c1:

conformer	shape	relative energy (kJ/mol)
1	C1-C2-C3-C4 179°; C6-C7-N8-C9 179°; C7-N8-C9-O10 1°; N8-C9-C11-S12 30°; C9-C11-S12-C13 66°	0.0
2	C1-C2-C3-C4 -2°; C6-C7-N8-C9 179°; C7-N8-C9-O10 0°; N8-C9-C11-S12 27°; C9-C11-S12-C13 67°	1.1
3	C1-C2-C3-C4 -1°; C6-C7-N8-C9 1°; C7-N8-C9-O10 0°; N8-C9-C11-S12 -28°; C9-C11-S12-C13 -67°	1.2
4	C1-C2-C3-C4 -177°; C6-C7-N8-C9 -3°; C7-N8-C9-O10 0°; N8-C9-C11-S12 30°; C9-C11-S12-C13 66°	1.3

CC(=O)CC(=O)Nc1cccc(Br)c1:

conformer	shape	relative energy (kJ/mol)
1	C1-C2-C4-C5 -149°; C2-C4-C5-O6 154°; C4-C5-N7-C8 -178°; C5-N7-C8-C9 3°; hydrogen bond N7-H···O3 1.89 Å	0.0
2	C1-C2-C4-C5 151°; C2-C4-C5-O6 -154°; C4-C5-N7-C8 180°; C5-N7-C8-C9 174°; hydrogen bond N7-H···O3 1.89 Å	0.1
3	C1-C2-C4-C5 179°; C2-C4-C5-O6 -179°; C4-C5-N7-C8 -180°; C5-N7-C8-C9 180°; hydrogen bond N7-H···O3 1.85 Å	0.9

CC(=O)CC(=O)Nc1cccc(C(=O)O)c1:

conformer	shape	relative energy (kJ/mol)
1	C1-C2-C4-C5 150°; C2-C4-C5-O6 -153°; C4-C5-N7-C8 179°; C5-N7-C8-C9 -3°; C11-C12-C13-O14 180°; hydrogen bond N7-H···O3 1.89 Å	0.0
2	C1-C2-C4-C5 154°; C2-C4-C5-O6 -157°; C4-C5-N7-C8 180°; C5-N7-C8-C9 -7°; C11-C12-C13-O14 0°; hydrogen bond N7-H···O3 1.88 Å	0.5
3	C1-C2-C4-C5 -157°; C2-C4-C5-O6 159°; C4-C5-N7-C8 -178°; C5-N7-C8-C9 -173°; C11-C12-C13-O14 -1°; hydrogen bond N7-H···O3 1.88 Å	2.2
4	C1-C2-C4-C5 -146°; C2-C4-C5-O6 151°; C4-C5-N7-C8 -179°; C5-N7-C8-C9 -174°; C11-C12-C13-O14 179°; hydrogen bond N7-H···O3 1.90 Å	3.8